## Geometry and vibrations of NN[C@]1(S[C@@]2([C@H](O)[C@@H]3CCCCO3)CC[C@@H](CCO)CC2)CN1, C16H31N3O3S, computed (isolated molecules, Å, at the energy minimum)

54
NN[C@]1(S[C@@]2([C@H](O)[C@@H]3CCCCO3)CC[C@@H](CCO)CC2)CN1 C16H31N3O3S
H 3.865 0.672 -3.023
H 2.594 -0.213 1.061
H 2.955 3.483 -2.258
C 3.580 1.126 -0.938
C -1.317 1.125 1.950
H -0.638 1.143 -0.101
C 1.476 1.991 -2.667
C -0.746 -1.901 -1.228
C 1.775 0.380 0.643
H 0.213 -2.045 -3.819
H -4.605 0.794 1.041
C -1.447 -3.159 -1.568
H 1.266 -1.820 -2.594
H -4.833 -1.225 2.115
H 0.706 2.716 -2.920
H 2.021 -0.274 -1.396
H -3.253 -1.625 1.450
H 1.349 1.105 -3.298
H -3.393 -0.899 3.916
C 2.139 0.644 -0.816
O 1.781 1.614 1.349
H -0.531 1.775 2.332
S 0.505 -2.019 0.051
O 1.227 1.629 -1.307
H -1.226 -4.060 -1.014
O -4.001 0.103 0.763
H -1.718 -3.283 -2.607
H 1.349 2.249 0.767
H 1.206 -1.650 2.560
C -3.855 -0.812 1.849
H -0.363 -0.067 -1.976
N 0.556 -1.358 -3.161
N -2.127 -2.113 -0.794
C 3.898 1.547 -2.368
C -1.727 0.127 3.048
C -3.224 -0.199 3.091
H -3.781 0.710 3.347
H 0.939 0.029 3.010
H -2.728 -1.567 -1.405
H -1.611 -0.240 0.350
C -0.817 0.417 0.690
H -2.162 1.760 1.684
H -1.498 0.598 4.009
N -0.551 -0.999 -2.327
H 4.906 1.957 -2.428
H -0.818 -1.631 3.927
H -1.320 -1.862 2.263
H 3.021 2.821 -3.891
C 2.868 2.564 -2.842
C 0.523 -0.806 2.442
H 3.725 1.967 -0.257
C 0.471 -0.396 0.954
H 4.243 0.321 -0.614
C -0.870 -1.144 2.952

Harmonic vibrations (cm^-1): 34, 50, 58, 67, 80, 95, 97, 121, 130, 141, 152, 179, 197, 201, 233, 240, 248, 254, 273, 286, 293, 307, 317, 335, 346, 360, 367, 376, 388, 413, 432, 451, 456, 462, 480, 515, 556, 567, 578, 605, 611, 701, 713, 744, 795, 821, 830, 846, 857, 869, 878, 882, 897, 901, 923, 930, 954, 954, 970, 983, 985, 998, 1017, 1022, 1033, 1045, 1051, 1056, 1062, 1072, 1083, 1111, 1117, 1129, 1133, 1135, 1139, 1142, 1171, 1184, 1185, 1207, 1213, 1232, 1249, 1252, 1259, 1268, 1282, 1291, 1293, 1304, 1316, 1322, 1335, 1336, 1347, 1353, 1366, 1372, 1376, 1382, 1384, 1387, 1392, 1395, 1401, 1405, 1408, 1423, 1436, 1444, 1472, 1481, 1490, 1490, 1494, 1499, 1501, 1507, 1512, 1520, 1526, 1534, 1675, 2995, 3013, 3017, 3019, 3024, 3028, 3032, 3033, 3035, 3041, 3042, 3059, 3064, 3076, 3081, 3081, 3087, 3092, 3096, 3103, 3106, 3118, 3130, 3161, 3229, 3402, 3494, 3505, 3548, 3778, 3838
Zero-point energy: 301.8 kcal/mol
Entropy at 298.15 K (vibrations below 60 cm^-1 counted as 60): 666.0 J/(mol K)
Rotational constants (GHz): 0.364, 0.183, 0.155